**Proton affinities, computed (gas phase, 298.15 K, from a machine-learned potential, ±2 kJ/mol)**

**CC=Cc1cccc(N(C)C)c1**

ion formed	atom	proton affinity (kJ/mol)
CC=Cc1cccc([NH+](C)C)c1	N	951.6

**CC=Cc1cccc(NC(C)=O)c1**

ion formed	atom	proton affinity (kJ/mol)
CC=Cc1cccc(NC(C)=[OH+])c1	O	907.4

**CC=Cc1cccc(OC)c1**

ion formed	atom	proton affinity (kJ/mol)
CC=Cc1cccc([OH+]C)c1	O	795.3

**CCC=Cc1cccc(C(=O)O)c1**

ion formed	atom	proton affinity (kJ/mol)
CCC=Cc1cccc(C(O)=[OH+])c1	O	836.8

**CCC=Cc1cccc(C(C)=O)c1**

ion formed	atom	proton affinity (kJ/mol)
CCC=Cc1cccc(C(C)=[OH+])c1	O	869.2